## Proton affinities of CCCOC(=O)OCNC(C)=O (calculated, gas phase, 298.15 K, machine-learned potential, ±0.5 kcal/mol)

{"ion_formed": "CCCOC(=O)OCNC(C)=[OH+]", "atom": "O", "proton_affinity_kcal_per_mol": 215.5}